# Bonds broken and formed, computed (gas phase, 298.15 K, bond dissociation enthalpies in kJ/mol, machine-learned potential, ±2 kJ/mol)

NC(=O)C1CC(C=O)OC1=O + ammonia, N -> NC(=O)C1CC(C(N)=O)C(=O)O1 + hydrogen, [H][H]; broken C-H in NC(=O)C1CC(C=O)OC1=O 377.3, N-H in ammonia, N 448.6; formed C-N in NC(=O)C1CC(C(N)=O)C(=O)O1 429.4, H-H in hydrogen, [H][H] 435.4; ΔH 825.9 - 864.8 = -38.9 kJ/mol

NCCC=CC[N+](=O)[O-] + chlorine, ClCl -> NCCC=CC(Cl)[N+](=O)[O-] + hydrogen chloride, Cl; broken C-H in NCCC=CC[N+](=O)[O-] 351.4, Cl-Cl in chlorine, ClCl 242.0; formed C-Cl in NCCC=CC(Cl)[N+](=O)[O-] 265.4, H-Cl in hydrogen chloride, Cl 431.1; ΔH 593.4 - 696.5 = -103.1 kJ/mol

CCc1c[nH]c2cc(F)ccc12 + chloromethane, CCl -> methane, C + CC(Cl)c1c[nH]c2cc(F)ccc12; broken H-C in CCc1c[nH]c2cc(F)ccc12 363.5, C-Cl in chloromethane, CCl 349.7; formed H-C in methane, C 438.0, C-Cl in CC(Cl)c1c[nH]c2cc(F)ccc12 303.5; ΔH 713.2 - 741.5 = -28.3 kJ/mol